Computed conformers (isolated molecules, atoms numbered as in the SMILES, hydrogens last, machine-learned potential, ±0.1 kcal/mol):

COC(=O)N1CCN(C(F)(F)F)CC1

| conformer | shape | ΔE (kcal/mol) |
| --- | --- | --- |
| 1 | C1-O2-C3-O4 1°; O2-C3-N5-C6 -169°; C7-N8-C9-F10 -64° | 0.00 |
| 2 | C1-O2-C3-O4 1°; O2-C3-N5-C6 -6°; C7-N8-C9-F10 56° | 0.10 |
| 3 | C1-O2-C3-O4 -1°; O2-C3-N5-C6 171°; C7-N8-C9-F10 -65° | 0.10 |
| 4 | C1-O2-C3-O4 1°; O2-C3-N5-C6 -173°; C7-N8-C9-F10 71° | 4.80 |
| 5 | C1-O2-C3-O4 -1°; O2-C3-N5-C6 176°; C7-N8-C9-F10 -58° | 4.91 |

CP(C)[C@@H]1CCC[C@@H](C(=O)Nc2ccncc2)[C@@H]1F

| conformer | shape | ΔE (kcal/mol) |
| --- | --- | --- |
| 1 | C1-P2-C4-C5 -51°; C7-C8-C9-O10 43°; C8-C9-N11-C12 -175°; C9-N11-C12-C13 -9°; P2 on C4 axial; C9 on C8 equatorial; F19 on C18 equatorial | 0.00 |
| 2 | C1-P2-C4-C5 -77°; C7-C8-C9-O10 123°; C8-C9-N11-C12 180°; C9-N11-C12-C13 -179°; P2 on C4 equatorial; C9 on C8 axial; F19 on C18 axial | 1.78 |
| 3 | C1-P2-C4-C5 -180°; C7-C8-C9-O10 116°; C8-C9-N11-C12 179°; C9-N11-C12-C13 177°; P2 on C4 equatorial; C9 on C8 axial; F19 on C18 axial | 1.80 |
| 4 | C1-P2-C4-C5 64°; C7-C8-C9-O10 126°; C8-C9-N11-C12 -179°; C9-N11-C12-C13 -180°; P2 on C4 equatorial; C9 on C8 axial; F19 on C18 axial | 2.23 |
| 5 | C1-P2-C4-C5 -76°; C7-C8-C9-O10 20°; C8-C9-N11-C12 -176°; C9-N11-C12-C13 -180°; P2 on C4 equatorial; C9 on C8 axial; F19 on C18 axial | 2.65 |

CP(C)[C@@H]1CCC[C@@H](C(=O)Nc2ccncc2)[C@H]1F

| conformer | shape | ΔE (kcal/mol) |
| --- | --- | --- |
| 1 | C1-P2-C4-C5 -59°; C7-C8-C9-O10 -16°; C8-C9-N11-C12 -179°; C9-N11-C12-C13 -5°; P2 on C4 equatorial; C9 on C8 axial; F19 on C18 equatorial | 0.00 |
| 2 | C1-P2-C4-C5 -167°; C7-C8-C9-O10 -16°; C8-C9-N11-C12 179°; C9-N11-C12-C13 -3°; P2 on C4 equatorial; C9 on C8 axial; F19 on C18 equatorial | 1.28 |
| 3 | C1-P2-C4-C5 64°; C7-C8-C9-O10 -20°; C8-C9-N11-C12 -179°; C9-N11-C12-C13 -7°; P2 on C4 equatorial; C9 on C8 axial; F19 on C18 equatorial | 2.20 |
| 4 | C1-P2-C4-C5 84°; C7-C8-C9-O10 -96°; C8-C9-N11-C12 -178°; C9-N11-C12-C13 -180° | 5.53 |
| 5 | C1-P2-C4-C5 -43°; C7-C8-C9-O10 -98°; C8-C9-N11-C12 -177°; C9-N11-C12-C13 178° | 5.85 |

CP(C)[C@@H]1CCC[C@H](C(=O)Nc2ccncc2)[C@H]1F

| conformer | shape | ΔE (kcal/mol) |
| --- | --- | --- |
| 1 | C1-P2-C4-C5 -158°; C7-C8-C9-O10 -10°; C8-C9-N11-C12 179°; C9-N11-C12-C13 -171°; P2 on C4 equatorial; C9 on C8 equatorial; F19 on C18 equatorial | 0.00 |
| 2 | C1-P2-C4-C5 -158°; C7-C8-C9-O10 -47°; C8-C9-N11-C12 178°; C9-N11-C12-C13 5°; P2 on C4 equatorial; C9 on C8 equatorial; F19 on C18 equatorial | 0.19 |
| 3 | C1-P2-C4-C5 93°; C7-C8-C9-O10 -53°; C8-C9-N11-C12 178°; C9-N11-C12-C13 3°; P2 on C4 equatorial; C9 on C8 equatorial; F19 on C18 equatorial | 0.88 |
| 4 | C1-P2-C4-C5 92°; C7-C8-C9-O10 -55°; C8-C9-N11-C12 180°; C9-N11-C12-C13 -179°; P2 on C4 equatorial; C9 on C8 equatorial; F19 on C18 equatorial | 0.88 |
| 5 | C1-P2-C4-C5 93°; C7-C8-C9-O10 -18°; C8-C9-N11-C12 178°; C9-N11-C12-C13 -170°; P2 on C4 equatorial; C9 on C8 equatorial; F19 on C18 equatorial | 0.93 |

C=CCCOCC(C)C

| conformer | shape | ΔE (kcal/mol) |
| --- | --- | --- |
| 1 | C1-C2-C3-C4 122°; C2-C3-C4-O5 64°; C3-C4-O5-C6 -178°; C4-O5-C6-C7 -178°; O5-C6-C7-C8 -61° | 0.00 |
| 2 | C1-C2-C3-C4 121°; C2-C3-C4-O5 64°; C3-C4-O5-C6 -178°; C4-O5-C6-C7 -177°; O5-C6-C7-C8 -175° | 0.05 |
| 3 | C1-C2-C3-C4 117°; C2-C3-C4-O5 177°; C3-C4-O5-C6 180°; C4-O5-C6-C7 -178°; O5-C6-C7-C8 -176° | 0.19 |
| 4 | C1-C2-C3-C4 122°; C2-C3-C4-O5 -64°; C3-C4-O5-C6 179°; C4-O5-C6-C7 -179°; O5-C6-C7-C8 61° | 0.45 |
| 5 | C1-C2-C3-C4 0°; C2-C3-C4-O5 -180°; C3-C4-O5-C6 -180°; C4-O5-C6-C7 -179°; O5-C6-C7-C8 -176° | 0.69 |

CP(C)[C@@H]([C@@H]1C[C@H](C(N)=O)N[C@@H]1C=O)C(F)(F)F

| conformer | shape | ΔE (kcal/mol) |
| --- | --- | --- |
| 1 | C1-P2-C4-C5 -92°; P2-C4-C5-C6 -58°; C6-C7-C8-N9 -113°; C7-C8-N9-H30 178°; N11-C12-C13-O14 -110° | 0.00 |
| 2 | C1-P2-C4-C5 -96°; P2-C4-C5-C6 43°; C6-C7-C8-N9 -90°; C7-C8-N9-H30 12°; N11-C12-C13-O14 -3°; hydrogen bond N9-H···O14 2.00 Å | 0.12 |
| 3 | C1-P2-C4-C5 165°; P2-C4-C5-C6 -57°; C6-C7-C8-N9 56°; C7-C8-N9-H30 -175°; N11-C12-C13-O14 -105° | 0.82 |
| 4 | C1-P2-C4-C5 153°; P2-C4-C5-C6 40°; C6-C7-C8-N9 76°; C7-C8-N9-H30 8°; N11-C12-C13-O14 150°; hydrogen bond N11-H···O10 2.19 Å | 0.86 |
| 5 | C1-P2-C4-C5 78°; P2-C4-C5-C6 -64°; C6-C7-C8-N9 -117°; C7-C8-N9-H30 177°; N11-C12-C13-O14 -108° | 1.36 |